**Isomers (calculated, gas phase, 298.15 K)**

C10H14N4 (±0.01 eV):

| isomer | enthalpy above the lowest of these (eV) |
| --- | --- |
| c1nnc2c(n1)CC[C@H]1CCNC[C@@H]21 | 0.057 |
| c1nnc2c(n1)CC[C@H]1CCNC[C@H]21 | 0.000 |

C7H11NO2 (±0.009 eV):

| isomer | enthalpy above the lowest of these (eV) |
| --- | --- |
| C=CCC(=O)/C=C/[C@H](N)O | 0.036 |
| C=CCC(=O)/C=C\[C@H](N)O | 0.000 |

C9H16ClNO2S (±0.03 eV):

| isomer | enthalpy above the lowest of these (eV) |
| --- | --- |
| C[C@H](C[N+](=O)[O-])[C@H]1CCCS[C@@H](Cl)C1 | 3.075 |
| CS[C@H]1CCCN(CO)[C@]1(Cl)C(C)=O | 0.763 |
| C[C@H](CC(=O)O)[C@H]1CSCN[C@H](Cl)C1 | 0.000 |

C18H26ClN3O (±0.014 eV):

| isomer | enthalpy above the lowest of these (eV) |
| --- | --- |
| CC(C)[C@H]1CCc2c(/C=N\O)nc(Cl)c(C[C@@H]3CCCN3)c2C1 | 0.102 |
| CC(C)[C@H]1CCc2c(/C=N/O)nc(Cl)c(C[C@H]3CCCN3)c2C1 | 0.061 |
| CC(C)[C@H]1CCc2c(/C=N\O)nc(Cl)c(C[C@H]3CCCN3)c2C1 | 0.009 |
| CC(C)[C@H]1CCc2c(/C=N/O)nc(Cl)c(C[C@@H]3CCCN3)c2C1 | 0.000 |